A relaxed molecule: calculated positions (Å); atoms in no particular order

Positions:
C1 1.504 1.273 2.595
C2 -0.147 -1.106 0.163
C3 1.013 0.153 2.043
H4 -1.396 -2.253 -3.921
N5 -0.730 -0.900 -1.127
H6 2.244 3.034 0.567
C7 -1.241 -1.942 -1.829
C8 -1.839 -1.603 -3.170
Si9 1.461 2.982 1.812
H10 -2.906 -1.812 -3.137
H11 1.964 1.175 3.572
H12 0.085 3.465 1.620
H13 -0.872 -1.523 0.871
C14 0.372 0.194 0.714
O15 0.269 1.236 0.091
H16 0.674 -1.829 0.122
H17 -1.687 -0.564 -3.453
H18 -0.733 0.040 -1.483
H19 2.120 3.868 2.798
H20 1.067 -0.808 2.542
O21 -1.222 -3.078 -1.388

Bonds of each atom but hydrogen, with their lengths:
C1: C3 1.342, Si9 1.880, H11 1.084
C2: N5 1.431, H13 1.096, C14 1.504, H16 1.095
C3: C1 1.342, C14 1.476, H20 1.084
N5: C2 1.431, C7 1.356, H18 1.005
C7: N5 1.356, C8 1.507, O21 1.219
C8: H4 1.088, C7 1.507, H10 1.088, H17 1.088
Si9: C1 1.880, H6 1.472, H12 1.471, H19 1.480
C14: C2 1.504, C3 1.476, O15 1.218
O15: C14 1.218
O21: C7 1.219

Double bonds: C1=C3, C7=O21, C14=O15

SMILES: CC(=O)NCC(=O)/C=C\[SiH3]

Atoms in the order of the SMILES: C8, C7, O21, N5, C2, C14, O15, C3, C1, Si9